**Conformers (calculated, gas phase, atoms numbered as in the SMILES, hydrogens last, from a machine-learned potential, ±0.4 kJ/mol)**

C[Si](C)(C)[C@H]1N[C@@H]1S

conformer: shape | relative energy (kJ/mol)
- 1: C1-Si2-C5-N6 -167°; N6-C7-S8-H21 82° | 0.00
- 2: C1-Si2-C5-N6 -152°; N6-C7-S8-H21 -154° | 9.60

Br[C@H]1CCC[C@H]2CCCC[C@H]2CC1

- 1: C5 on C6 equatorial; C12 on C11 axial | 0.00
- 2: differs in other angles | 11.91
- 3: differs in other angles | 16.20
- 4: differs in other angles | 16.46
- 5: differs in other angles | 20.41